Conformers of Nc1ccc([C@H]2CC[C@@H]([N+](=O)[O-])CC2)cc1, computed (gas phase, atoms numbered as in the SMILES, hydrogens last, from a machine-learned potential, ±0.004 eV)

| conformer | shape | relative energy (eV) |
| --- | --- | --- |
| 1 | H17-N1-C2-C3 27°; C4-C5-C6-C7 -61°; C8-C9-N10-O11 -11°; C5 on C6 equatorial; N10 on C9 axial | 0.000 |
| 2 | H17-N1-C2-C3 155°; C4-C5-C6-C7 119°; C8-C9-N10-O11 62° | 0.237 |
| 3 | H17-N1-C2-C3 157°; C4-C5-C6-C7 -57°; C8-C9-N10-O11 -96° | 0.246 |
| 4 | H17-N1-C2-C3 -156°; C4-C5-C6-C7 116°; C8-C9-N10-O11 69° | 0.247 |